**Computed conformers of COC(=O)[C@@H](NC(C)=O)Sc1ccncc1O (gas phase, atoms numbered as in the SMILES, hydrogens last, from a machine-learned potential, ±0.1 kcal/mol)**

conformer: shape | energy above the lowest (kcal/mol)
1: C1-O2-C3-O4 -3°; O2-C3-C5-N6 157°; C3-C5-N6-C7 -165°; C5-N6-C7-C8 -174°; C3-C5-S10-C11 -80° | 0.00
2: C1-O2-C3-O4 -4°; O2-C3-C5-N6 -141°; C3-C5-N6-C7 53°; C5-N6-C7-C8 179°; C3-C5-S10-C11 -173° | 4.40
3: C1-O2-C3-O4 5°; O2-C3-C5-N6 31°; C3-C5-N6-C7 59°; C5-N6-C7-C8 174°; C3-C5-S10-C11 104°; hydrogen bond O17-H···O4 1.87 Å | 5.07
4: C1-O2-C3-O4 -4°; O2-C3-C5-N6 152°; C3-C5-N6-C7 -161°; C5-N6-C7-C8 8°; C3-C5-S10-C11 67° | 5.09
5: C1-O2-C3-O4 -1°; O2-C3-C5-N6 162°; C3-C5-N6-C7 -78°; C5-N6-C7-C8 171°; C3-C5-S10-C11 -32° | 5.66